# Computed proton affinities of CC(=O)OCCCS(C)(=O)=O (isolated molecules, 298.15 K, machine-learned potential, ±2 kJ/mol)

| ion formed | atom | proton affinity (kJ/mol) |
| --- | --- | --- |
| CC(=[OH+])OCCCS(C)(=O)=O | O | 881 |
| CC(=O)OCCCS(C)(=O)=[OH+] | O | 880 |